**Calculated proton affinities (gas phase, 298.15 K, ±2 kJ/mol)**

**C=CC(=O)C=CCO**

ion formed,atom,proton affinity (kJ/mol)
C=CC(=[OH+])C=CCO,O,899.5

**NC(=O)c1cccnn1**

ion formed,atom,proton affinity (kJ/mol)
NC(=O)c1cccn[nH+]1,N,896.6
NC(=O)c1ccc[nH+]n1,N,894.7
NC(=[OH+])c1cccnn1,O,864.7

**c1cscn1**

ion formed,atom,proton affinity (kJ/mol)
c1csc[nH+]1,N,900.9

**N#CCNC(=O)CF**

ion formed,atom,proton affinity (kJ/mol)
N#CCNC(=[OH+])CF,O,807.6

**COCOS(=O)(=O)OC**

ion formed,atom,proton affinity (kJ/mol)
COS(=O)(=O)OC[OH+]C,O,793.9
COCOS(=O)(=[OH+])OC,O,788.7
COCOS(=O)(=O)[OH+]C,O,750.1

**NCCc1ccccc1**

ion formed,atom,proton affinity (kJ/mol)
[NH3+]CCc1ccccc1,N,933.7

**N=C(CCF)B(O)O**

ion formed,atom,proton affinity (kJ/mol)
[NH2+]=C(CCF)B(O)O,N,937.3
N=C(CCF)B(O)[OH2+],O,783.7

**COC(=O)COC(=O)O**

ion formed,atom,proton affinity (kJ/mol)
COC(=[OH+])COC(=O)O,O,838.1